# Conformers (calculated, gas phase, atoms numbered as in the SMILES, hydrogens last, from a machine-learned potential, ±0.004 eV)

## C(=C/c1ccccc1)/C=C/c1cccs1

conformer: shape | ΔE (eV)
- 1: C1-C2-C3-C4 -142°; C2-C1-C9-C10 -176°; C9-C10-C11-C12 179° | 0.000
- 2: C1-C2-C3-C4 141°; C2-C1-C9-C10 176°; C9-C10-C11-C12 -3° | 0.046
- 3: C1-C2-C3-C4 -39°; C2-C1-C9-C10 174°; C9-C10-C11-C12 -9° | 0.048
- 4: C1-C2-C3-C4 -43°; C2-C1-C9-C10 -36°; C9-C10-C11-C12 179° | 0.178

## C(=C/c1cccs1)/C=C/c1ccccc1

- 1: C1-C2-C3-C4 33°; C2-C1-C8-C9 -173°; C8-C9-C10-C11 -175° | 0.000
- 2: C1-C2-C3-C4 33°; C2-C1-C8-C9 -175°; C8-C9-C10-C11 178° | 0.001
- 3: C1-C2-C3-C4 -33°; C2-C1-C8-C9 172°; C8-C9-C10-C11 169° | 0.001

## C=C(C)/C=C/C=C\C

- 1: C1-C2-C4-C5 -180°; C4-C5-C6-C7 180° | 0.000
- 2: C1-C2-C4-C5 -33°; C4-C5-C6-C7 180° | 0.136
- 3: C1-C2-C4-C5 -180°; C4-C5-C6-C7 38° | 0.139
- 4: C1-C2-C4-C5 35°; C4-C5-C6-C7 38° | 0.268